Conformers (calculated, isolated molecules, atoms numbered as in the SMILES, hydrogens last, from a machine-learned potential, ±0.1 kcal/mol)

**C=C(/C=C\CO)S(C)(=O)=O**

conformer: shape | relative energy (kcal/mol)
1: C1-C2-C3-C4 101°; C3-C4-C5-O6 110°; C4-C5-O6-H17 -74°; C1-C2-S7-C8 119°; hydrogen bond O6-H···O10 2.03 Å | 0.00
2: C1-C2-C3-C4 -44°; C3-C4-C5-O6 -137°; C4-C5-O6-H17 61°; C1-C2-S7-C8 114° | 1.74
3: C1-C2-C3-C4 -44°; C3-C4-C5-O6 -143°; C4-C5-O6-H17 -175°; C1-C2-S7-C8 115° | 1.92
4: C1-C2-C3-C4 46°; C3-C4-C5-O6 134°; C4-C5-O6-H17 70°; C1-C2-S7-C8 -114° | 2.33
5: C1-C2-C3-C4 -55°; C3-C4-C5-O6 114°; C4-C5-O6-H17 -53°; C1-C2-S7-C8 113° | 2.58

**FC(F)(F)C[SiH2]C(F)(F)F**

1: F1-C2-C5-Si6 59°; C2-C5-Si6-C7 179°; C5-Si6-C7-F8 59° | 0.00
2: F1-C2-C5-Si6 -177°; C2-C5-Si6-C7 81°; C5-Si6-C7-F8 45° | 0.85